Calculated vibrations (gas phase, harmonic):

N[C@H](O)CO, C2H7NO2

Vibrational wavenumbers, cm⁻¹: 154, 248, 289, 400, 444, 479, 591, 718, 853, 917, 962, 1036, 1086, 1129, 1187, 1238, 1346, 1381, 1383, 1432, 1466, 1510, 1638, 3014, 3042, 3124, 3502, 3595, 3758, 3774
Zero-point energy: 65.3 kcal/mol
Entropy at 298.15 K (vibrations below 60 cm^-1 counted as 60): 311.0 J/(mol K)
Rotational constants (GHz): 6.926, 4.422, 3.606

N[C@H](O)Cc1cccs1, C6H9NOS

Vibrational wavenumbers, cm⁻¹: 47, 102, 111, 262, 271, 333, 378, 412, 464, 507, 525, 580, 653, 710, 741, 760, 844, 855, 867, 878, 918, 924, 1041, 1064, 1094, 1118, 1159, 1190, 1244, 1270, 1299, 1370, 1396, 1425, 1440, 1476, 1484, 1577, 1660, 3067, 3098, 3122, 3208, 3226, 3257, 3501, 3595, 3785
Zero-point energy: 91.9 kcal/mol
Entropy at 298.15 K (vibrations below 60 cm^-1 counted as 60): 388.4 J/(mol K)
Rotational constants (GHz): 2.613, 1.018, 0.863

N[C@H](S)CC(=O)O, C3H7NO2S

Vibrational wavenumbers, cm⁻¹: 56, 103, 172, 241, 289, 331, 380, 406, 479, 535, 622, 664, 741, 866, 885, 916, 960, 1073, 1128, 1172, 1216, 1263, 1288, 1349, 1376, 1429, 1450, 1646, 1808, 2693, 3008, 3066, 3117, 3493, 3586, 3768
Zero-point energy: 68.0 kcal/mol
Entropy at 298.15 K (vibrations below 60 cm^-1 counted as 60): 371.6 J/(mol K)
Rotational constants (GHz): 4.790, 1.127, 0.976

N[C@H](S)C[C@@H]1CO1, C4H9NOS

Vibrational wavenumbers, cm⁻¹: 52, 105, 160, 230, 296, 317, 341, 374, 460, 516, 632, 794, 842, 878, 894, 938, 952, 1015, 1100, 1108, 1160, 1168, 1180, 1212, 1244, 1290, 1303, 1354, 1414, 1454, 1474, 1535, 1665, 2692, 3035, 3088, 3108, 3113, 3144, 3208, 3503, 3593
Zero-point energy: 82.8 kcal/mol
Entropy at 298.15 K (vibrations below 60 cm^-1 counted as 60): 373.6 J/(mol K)
Rotational constants (GHz): 3.860, 1.284, 1.075

N[C@H](S)COC(F)(F)F, C3H6F3NOS

Vibrational wavenumbers, cm⁻¹: 24, 60, 113, 165, 240, 249, 281, 308, 402, 441, 455, 474, 617, 626, 671, 747, 856, 887, 930, 962, 1071, 1103, 1151, 1197, 1234, 1270, 1289, 1305, 1334, 1377, 1440, 1509, 1645, 2695, 3007, 3073, 3146, 3500, 3595
Zero-point energy: 65.0 kcal/mol
Entropy at 298.15 K (vibrations below 60 cm^-1 counted as 60): 410.0 J/(mol K)
Rotational constants (GHz): 3.097, 0.608, 0.568